Computed heats of reaction (isolated molecules, 298.15 K, ±2 kJ/mol)

reaction	type	heat of reaction (kJ/mol)
C=COC(=O)CC1CC1 + Br (hydrogen bromide) -> O=C(CC1CC1)OCCBr	addition of hydrogen bromide to the C=C bond	-66.2
C=COC(=O)CC1CO1 + BrBr (bromine) -> O=C(CC1CO1)OC(Br)CBr	addition of bromine to the C=C bond	-114.6
C=COC(=O)CCC + O (water) -> CCCC(=O)OC(C)O	addition of water to the C=C bond	-86.9
C=COC(=O)CCN + Br (hydrogen bromide) -> CC(Br)OC(=O)CCN	addition of hydrogen bromide to the C=C bond	-77.7
C=COC(=O)CCO + O (water) -> C=CO (vinyl alcohol) + O=C(O)CCO	hydrolysis of the C(=O)-O bond	-0.6
C=COC(=O)CCl + Cl (hydrogen chloride) -> O=C(CCl)OCCCl	addition of hydrogen chloride to the C=C bond	-57.7
C=COC(=O)CN + Br (hydrogen bromide) -> NCC(=O)OCCBr	addition of hydrogen bromide to the C=C bond	-65.7
C=COC(=O)COC + Cl (hydrogen chloride) -> COCC(=O)OCCCl	addition of hydrogen chloride to the C=C bond	-57.0